Calculated proton affinities (gas phase, 298.15 K, machine-learned potential, ±2 kJ/mol)

CC(=O)CCC(=O)C(O)NC(C)=O

ion formed	atom	proton affinity (kJ/mol)
CC(=O)CCC(=O)C(O)NC(C)=[OH+]	O	934
CC(=O)NC(O)C(=O)CCC(C)=[OH+]	O	903

CC(=O)NC(O)C(=O)CC(C)C

ion formed	atom	proton affinity (kJ/mol)
CC(=[OH+])NC(O)C(=O)CC(C)C	O	885

CC(=O)NC(O)C(=O)CP(C)C

ion formed	atom	proton affinity (kJ/mol)
CC(=O)NC(O)C(=O)C[PH+](C)C	P	971
CC(=[OH+])NC(O)C(=O)CP(C)C	O	913

CC(=O)NC(O)C(C)=O

ion formed	atom	proton affinity (kJ/mol)
CC(=O)C(O)NC(C)=[OH+]	O	881

CC(=O)NCC(=O)C(O)S(C)(=O)=O

ion formed	atom	proton affinity (kJ/mol)
CC(=[OH+])NCC(=O)C(O)S(C)(=O)=O	O	909
CC(=O)NCC(=O)C(O)S(C)(=O)=[OH+]	O	852

CC(=O)OC(O)C(C)=O

ion formed	atom	proton affinity (kJ/mol)
CC(=O)C(O)OC(C)=[OH+]	O	840
CC(=O)[OH+]C(O)C(C)=O	O	757